Conformers (computed, gas phase, atoms numbered as in the SMILES, hydrogens last, ±0.004 eV):

C=C[C@@H](Br)OC/C=C\[Si](C)(C)C:

conformer: shape, relative energy (eV)
1: C1-C2-C3-Br4 109°; C2-C3-O5-C6 171°; C3-O5-C6-C7 -65°; O5-C6-C7-C8 124°; C7-C8-Si9-C10 22°, 0.000
2: C1-C2-C3-Br4 -124°; C2-C3-O5-C6 163°; C3-O5-C6-C7 -76°; O5-C6-C7-C8 132°; C7-C8-Si9-C10 170°, 0.012
3: C1-C2-C3-Br4 -122°; C2-C3-O5-C6 167°; C3-O5-C6-C7 -69°; O5-C6-C7-C8 136°; C7-C8-Si9-C10 -80°, 0.012
4: C1-C2-C3-Br4 109°; C2-C3-O5-C6 171°; C3-O5-C6-C7 -175°; O5-C6-C7-C8 -129°; C7-C8-Si9-C10 63°, 0.039
5: C1-C2-C3-Br4 110°; C2-C3-O5-C6 172°; C3-O5-C6-C7 -171°; O5-C6-C7-C8 5°; C7-C8-Si9-C10 176°, 0.062

C=C[C@@H](Br)OC/C=C\c1ccc(Cl)cc1:

1: C1-C2-C3-Br4 108°; C2-C3-O5-C6 171°; C3-O5-C6-C7 -172°; O5-C6-C7-C8 -97°; C7-C8-C9-C10 36°, 0.000
2: C1-C2-C3-Br4 -122°; C2-C3-O5-C6 170°; C3-O5-C6-C7 -70°; O5-C6-C7-C8 112°; C7-C8-C9-C10 -131°, 0.020
3: C1-C2-C3-Br4 111°; C2-C3-O5-C6 169°; C3-O5-C6-C7 -175°; O5-C6-C7-C8 96°; C7-C8-C9-C10 142°, 0.023
4: C1-C2-C3-Br4 109°; C2-C3-O5-C6 172°; C3-O5-C6-C7 -68°; O5-C6-C7-C8 113°; C7-C8-C9-C10 49°, 0.025
5: C1-C2-C3-Br4 -122°; C2-C3-O5-C6 170°; C3-O5-C6-C7 -62°; O5-C6-C7-C8 -30°; C7-C8-C9-C10 140°, 0.054

C=C[C@@H](Br)OC/C=C/c1ccncc1:

1: C1-C2-C3-Br4 -121°; C2-C3-O5-C6 173°; C3-O5-C6-C7 -61°; O5-C6-C7-C8 117°; C7-C8-C9-C10 163°, 0.000
2: C1-C2-C3-Br4 -122°; C2-C3-O5-C6 172°; C3-O5-C6-C7 -61°; O5-C6-C7-C8 120°; C7-C8-C9-C10 -170°, 0.005
3: C1-C2-C3-Br4 -124°; C2-C3-O5-C6 164°; C3-O5-C6-C7 -80°; O5-C6-C7-C8 -6°; C7-C8-C9-C10 15°, 0.035
4: C1-C2-C3-Br4 -123°; C2-C3-O5-C6 170°; C3-O5-C6-C7 -176°; O5-C6-C7-C8 -1°; C7-C8-C9-C10 12°, 0.041
5: C1-C2-C3-Br4 109°; C2-C3-O5-C6 172°; C3-O5-C6-C7 -173°; O5-C6-C7-C8 1°; C7-C8-C9-C10 -168°, 0.046

C=C[C@@H](Br)OC/C=C\c1ccncc1:

1: C1-C2-C3-Br4 109°; C2-C3-O5-C6 171°; C3-O5-C6-C7 -170°; O5-C6-C7-C8 -97°; C7-C8-C9-C10 37°, 0.000
2: C1-C2-C3-Br4 -123°; C2-C3-O5-C6 167°; C3-O5-C6-C7 -178°; O5-C6-C7-C8 96°; C7-C8-C9-C10 141°, 0.006
3: C1-C2-C3-Br4 -122°; C2-C3-O5-C6 173°; C3-O5-C6-C7 -65°; O5-C6-C7-C8 123°; C7-C8-C9-C10 46°, 0.012
4: C1-C2-C3-Br4 -116°; C2-C3-O5-C6 174°; C3-O5-C6-C7 -179°; O5-C6-C7-C8 -29°; C7-C8-C9-C10 139°, 0.060
5: C1-C2-C3-Br4 123°; C2-C3-O5-C6 -50°; C3-O5-C6-C7 177°; O5-C6-C7-C8 101°; C7-C8-C9-C10 142°, 0.090

C=C[C@@H](C#CC)OC/C=C/Br:

1: C1-C2-C3-C4 5°; C2-C3-O7-C8 168°; C3-O7-C8-C9 178°; O7-C8-C9-C10 -2°, 0.000
2: C1-C2-C3-C4 5°; C2-C3-O7-C8 168°; C3-O7-C8-C9 177°; O7-C8-C9-C10 -2°, 0.001
3: C1-C2-C3-C4 3°; C2-C3-O7-C8 -70°; C3-O7-C8-C9 173°; O7-C8-C9-C10 -2°, 0.002
4: C1-C2-C3-C4 -126°; C2-C3-O7-C8 164°; C3-O7-C8-C9 -82°; O7-C8-C9-C10 -8°, 0.025
5: C1-C2-C3-C4 2°; C2-C3-O7-C8 -69°; C3-O7-C8-C9 -109°; O7-C8-C9-C10 3°, 0.033

C=C[C@@H](C#CC)OC/C=C\Br:

1: C1-C2-C3-C4 7°; C2-C3-O7-C8 170°; C3-O7-C8-C9 -179°; O7-C8-C9-C10 169°, 0.000
2: C1-C2-C3-C4 1°; C2-C3-O7-C8 -68°; C3-O7-C8-C9 177°; O7-C8-C9-C10 179°, 0.002
3: C1-C2-C3-C4 2°; C2-C3-O7-C8 -69°; C3-O7-C8-C9 177°; O7-C8-C9-C10 150°, 0.005
4: C1-C2-C3-C4 -125°; C2-C3-O7-C8 172°; C3-O7-C8-C9 -179°; O7-C8-C9-C10 159°, 0.016